Electron affinities of radicals, calculated (isolated molecules, 298.15 K, ±1.8 kJ/mol)

radical: anion; electron affinity (kJ/mol)
CC(CO)B([O])O: CC(CO)B([O-])O; 342.4